Conformers (computed, isolated molecules, atoms numbered as in the SMILES, hydrogens last, machine-learned potential, ±0.1 kcal/mol)

C#CCC(=O)c1c(NC(OC)OC)cnnc1C(=O)O

conformer: shape | ΔE (kcal/mol)
1: C2-C3-C4-O5 156°; C3-C4-C6-C7 132°; C6-C7-N8-C9 -177°; C7-N8-C9-O10 -167°; N8-C9-O10-C11 78°; hydrogen bond N8-H···O5 2.01 Å; hydrogen bond O20-H···N16 1.93 Å | 0.00
2: C2-C3-C4-O5 -153°; C3-C4-C6-C7 -134°; C6-C7-N8-C9 167°; C7-N8-C9-O10 -168°; N8-C9-O10-C11 -69°; hydrogen bond N8-H···O5 1.95 Å; hydrogen bond O20-H···N16 1.93 Å | 0.05
3: C2-C3-C4-O5 157°; C3-C4-C6-C7 128°; C6-C7-N8-C9 177°; C7-N8-C9-O10 63°; N8-C9-O10-C11 65°; hydrogen bond N8-H···O5 2.00 Å; hydrogen bond O20-H···N16 1.94 Å | 0.15
4: C2-C3-C4-O5 157°; C3-C4-C6-C7 126°; C6-C7-N8-C9 -152°; C7-N8-C9-O10 -45°; N8-C9-O10-C11 -171°; hydrogen bond N8-H···O5 1.96 Å; hydrogen bond O20-H···N16 1.94 Å | 1.58
5: C2-C3-C4-O5 -8°; C3-C4-C6-C7 112°; C6-C7-N8-C9 177°; C7-N8-C9-O10 174°; N8-C9-O10-C11 -76°; hydrogen bond N8-H···O5 2.21 Å; hydrogen bond O20-H···N16 1.93 Å | 1.91

C#CCC(=O)n1nnnc1Nc1ncncc1C(=O)[N+](=O)[O-]

1: C2-C3-C4-O5 106°; C3-C4-N6-N7 -8°; N9-C10-N11-C12 -5°; C10-N11-C12-N13 -157°; C16-C17-C18-O19 37°; hydrogen bond N11-H···O5 2.09 Å | 0.00
2: C2-C3-C4-O5 1°; C3-C4-N6-N7 -5°; N9-C10-N11-C12 -8°; C10-N11-C12-N13 -145°; C16-C17-C18-O19 -120°; hydrogen bond N11-H···O5 2.09 Å | 1.28
3: C2-C3-C4-O5 104°; C3-C4-N6-N7 -7°; N9-C10-N11-C12 5°; C10-N11-C12-N13 2°; C16-C17-C18-O19 -180°; hydrogen bond N11-H···O5 2.02 Å; hydrogen bond N11-H···O19 1.97 Å | 1.34
4: C2-C3-C4-O5 -105°; C3-C4-N6-N7 10°; N9-C10-N11-C12 8°; C10-N11-C12-N13 145°; C16-C17-C18-O19 119°; hydrogen bond N11-H···O5 2.09 Å | 1.68
5: C2-C3-C4-O5 101°; C3-C4-N6-N7 -1°; N9-C10-N11-C12 9°; C10-N11-C12-N13 146°; C16-C17-C18-O19 119°; hydrogen bond N11-H···O5 2.09 Å | 1.77

C#CCC(C)(C)C#CN1CC1

1: C2-C3-C4-C5 60° | 0.00
2: C2-C3-C4-C5 180° | 0.22